**Heats of reaction, computed (isolated molecules, 298.15 K, ±0.03 eV)**

| reaction | heat of reaction (eV) | ΔG (eV) |
| --- | --- | --- |
| CCC1CC(OC)CO1 + ClCl → CCC1(Cl)CC(OC)CO1 + Cl | -1.561 | -1.519 |
| CNc1ncno1 + O[N+](=O)[O-] → CNc1nc([N+](=O)[O-])no1 + O | -0.838 | -0.797 |
| CS(=O)C1=NNCC1 + [H][H] → CS(=O)C1CCNN1 | -0.737 | -0.350 |
| C#Cc1ccncc1 + C → C#C + Cc1ccncc1 | 0.286 | 0.240 |
| C1NCC2CCC2O1 + [H][H] → CC1CNCOC1C | -1.639 | -1.320 |
| NNc1csnn1 + O[N+](=O)[O-] → NNc1nnsc1[N+](=O)[O-] + O | -1.074 | -1.033 |
| O=C(O)c1ccccn1 + ClCl → O=C(O)c1ccc(Cl)cn1 + Cl | -1.199 | -1.180 |